# Tautomeric equilibria (calculated, gas phase, 298.15 K, ±0.018 eV)

{"tautomer_a": "CSc1c[nH]c(CN)n1", "tautomer_b": "CSc1cnc(CN)[nH]1", "delta_h_a_to_b_ev": -0.001, "delta_g_a_to_b_ev": -0.002}
{"tautomer_a": "CSc1c[nH]c(CO)n1", "tautomer_b": "CSc1cnc(CO)[nH]1", "delta_h_a_to_b_ev": -0.001, "delta_g_a_to_b_ev": -0.018}